# Tautomeric equilibria, computed (gas phase, 298.15 K, ±0.5 kcal/mol)

tautomer A	tautomer B	ΔH (A to B) (kcal/mol)	ΔG (A to B) (kcal/mol)
CC(=O)C(O)C(O)C[N+](=O)[O-]	C=C(O)C(=O)C(O)C[NH+]([O-])O	26.2	26.3
CC(=O)C(O)C(O)C[N+](=O)[O-]	CC(O)C(=O)C(O)=C[NH+]([O-])O	27.7	27.6
CC(=O)C(O)C(O)C[N+](=O)[O-]	C=C(O)C(O)C(O)C=[N+]([O-])O	24.9	25.6
CC(=O)C(O)C(O)C[N+](=O)[O-]	CC(=O)C(=O)C(O)C[NH+]([O-])O	18.5	18.7
CC(=O)CC(O)C(O)CBr	CC(O)=CC(O)C(O)CBr	9.5	10.7
CC(=O)CC(O)C(O)CBr	C=C(O)CC(O)C(O)CBr	13.3	14.1
CC(=O)CC(O)C(O)c1ccncc1	CC(O)=CC(O)C(O)c1ccncc1	11.6	12.4
CC(=O)CC(O)C(O)c1ccncc1	C=C(O)CC(O)C(O)c1ccncc1	14.5	14.8
CC(=O)CCC(O)C(C)O	C=C(O)CCC(O)C(C)O	13.5	14.3
CC(=O)CCC(O)C(C)O	CC(O)=CCC(O)C(C)O	8.7	9.4
CC(=O)CCC(O)C(O)C1CCC1	C=C(O)CCC(O)C(O)C1CCC1	14.8	15.1
CC(=O)CCC(O)C(O)C1CCC1	CC(O)=CCC(O)C(O)C1CCC1	11.8	12.2
CC(=O)NC(O)C(O)CC#N	CC(O)=NC(O)C(O)CC#N	12.4	12.6
CC(=O)NC(O)C(O)CC#N	C=C(O)NC(O)C(O)CC#N	26.4	26.4
CC(=O)NC(O)C(O)CF	C=C(O)NC(O)C(O)CF	25.9	26.1
CC(=O)NC(O)C(O)CF	CC(O)=NC(O)C(O)CF	11.8	12.3
CC(=O)OC(O)C(C)O	C=C(O)OC(O)C(C)O	27.2	27.7